Tautomers, computed (isolated molecules, 298.15 K, from a machine-learned potential, ±0.5 kcal/mol)

| tautomer A | tautomer B | ΔH (A to B) (kcal/mol) | ΔG (A to B) (kcal/mol) |
| --- | --- | --- | --- |
| CC(C)OC(=O)CCO | CC(C)OC(O)=CCO | 26.9 | 26.6 |
| CC(C)OC(=O)CCl | CC(C)OC(O)=CCl | 22.7 | 22.9 |
| CC(C)OC(=O)COC(F)(F)F | CC(C)OC(O)=COC(F)(F)F | 24.3 | 24.0 |
| CC(C)OC(=O)COc1ccccc1 | CC(C)OC(O)=COc1ccccc1 | 25.5 | 25.2 |